# Conformers of FC(F)(F)O[C@@H]1CNC[C@@]23CCC[C@H]2CCC[C@@H]13 (computed, gas phase, atoms numbered as in the SMILES, hydrogens last, from a machine-learned potential, ±0.1 kcal/mol)

conformer: shape | relative energy (kcal/mol)
1: F1-C2-O5-C6 63°; C2-O5-C6-C7 -136°; O5 on C6 axial; C11 on C10 axial; C14 on C10 equatorial; C17 on C18 axial; C9 on C10 axial; C11 on C10 equatorial; C13 on C14 equatorial; C6 on C18 equatorial | 0.00
2: F1-C2-O5-C6 -38°; C2-O5-C6-C7 -61°; O5 on C6 axial; C11 on C10 axial; C14 on C10 equatorial; C17 on C18 axial; C9 on C10 axial; C11 on C10 equatorial; C13 on C14 equatorial; C6 on C18 equatorial | 0.96
3: F1-C2-O5-C6 -176°; C2-O5-C6-C7 -139° | 4.99
4: F1-C2-O5-C6 176°; C2-O5-C6-C7 -92° | 5.27
5: F1-C2-O5-C6 64°; C2-O5-C6-C7 -138° | 5.76